Enthalpies of isomers of C17H20ClNS, computed (gas phase, 298.15 K, ±1.3 kJ/mol)

isomer: ΔH relative to the lowest isomer listed (kJ/mol)
C[C@H]1CCC[C@@H](Cl)[C@@H]1CSc1cccc2cnccc12: 0
C[C@H]1CCC[C@H](Cl)[C@@H]1CSc1cccc2cnccc12: 3
C[C@H]1CCC[C@H](Cl)[C@H]1CSc1cccc2cnccc12: 8
C[C@H]1CCC[C@@H](Cl)[C@H]1CSc1cccc2cnccc12: 10